**Proton affinities, calculated (gas phase, 298.15 K, ±2 kJ/mol)**

COCC(OC)(OC)P(C)C

ion formed: atom; proton affinity (kJ/mol)
COCC(OC)(OC)[PH+](C)C: P; 983
COCC(OC)([OH+]C)P(C)C: O; 870
COC(C[OH+]C)(OC)P(C)C: O; 860

C=C(C#CC)COC=CC(C)C

C=C(C#CC)C[OH+]C=CC(C)C: O; 829